## Enthalpies of isomers (calculated, gas phase, 298.15 K, from a machine-learned potential, ±0.009 eV)

### C10H16O

isomer,ΔH relative to the lowest isomer listed (eV)
CCCC(=O)/C=C\CC1CC1,0.096
CCCC(=O)/C=C/CC1CC1,0.000

### C7H11NO3

isomer,ΔH relative to the lowest isomer listed (eV)
C=C[C@@H](OC(=O)CN)[C@H]1CO1,0.020
C=C[C@@H](OC(=O)CN)[C@@H]1CO1,0.000

### C17H27N3O2SSi

isomer,ΔH relative to the lowest isomer listed (eV)
COC(=O)c1nnsc1[Si](C)(C)C/C=N/[C@@]12CCCC[C@@H]1CCC2,0.000
COC(=O)c1nnsc1[Si](C)(C)C/C=N/[C@@]12CCCC[C@H]1CCC2,0.001
COC(=O)c1nnsc1[Si](C)(C)C/C=N\[C@@]12CCCC[C@H]1CCC2,0.365
COC(=O)c1nnsc1[Si](C)(C)C/C=N\[C@@]12CCCC[C@@H]1CCC2,0.150